Bond strengths (calculated, gas phase, 298.15 K, machine-learned potential, ±0.02 eV):

CN(C)c1c[nH]c2cc(CO)ccc12:

| bond | radicals formed | bond dissociation enthalpy (eV) |
| --- | --- | --- |
| C-H | CN(C)c1c[nH]c2[c]c(CO)ccc12 + hydrogen atom ([H]) | 4.939 |
| C-H | CN(C)c1c[nH]c2cc(CO)[c]cc12 + hydrogen atom ([H]) | 4.904 |
| C-H | CN(C)c1c[nH]c2cc(CO)c[c]c12 + hydrogen atom ([H]) | 4.875 |
| C-H | CN(C)c1[c][nH]c2cc(CO)ccc12 + hydrogen atom ([H]) | 4.753 |
| O-H | CN(C)c1c[nH]c2cc(C[O])ccc12 + hydrogen atom ([H]) | 4.525 |
| C-N | C[N]C + OCc1ccc2[c]c[nH]c2c1 | 4.312 |
| C-C | CN(C)c1c[nH]c2c[c]ccc12 + [CH2]O | 4.309 |
| C-H | [CH2]N(C)c1c[nH]c2cc(CO)ccc12 + hydrogen atom ([H]) | 3.989 |
| C-H | CN(C)c1c[nH]c2cc([CH]O)ccc12 + hydrogen atom ([H]) | 3.588 |
| C-O | [CH2]c1ccc2c(N(C)C)c[nH]c2c1 + hydroxyl radical ([OH]) | 3.496 |
| N-H | CN(C)C1=C[N]c2cc(CO)ccc21 + hydrogen atom ([H]) | 3.472 |
| C-N | methyl radical ([CH3]) + C[N]c1c[nH]c2cc(CO)ccc12 | 2.791 |

CN(C)c1c[nH]c2cc(Cl)ccc12:

| bond | radicals formed | bond dissociation enthalpy (eV) |
| --- | --- | --- |
| C-H | CN(C)c1c[nH]c2[c]c(Cl)ccc12 + hydrogen atom ([H]) | 4.995 |
| C-H | CN(C)c1c[nH]c2cc(Cl)[c]cc12 + hydrogen atom ([H]) | 4.975 |
| C-H | CN(C)c1c[nH]c2cc(Cl)c[c]c12 + hydrogen atom ([H]) | 4.882 |
| C-H | CN(C)c1[c][nH]c2cc(Cl)ccc12 + hydrogen atom ([H]) | 4.766 |
| C-N | C[N]C + Clc1ccc2[c]c[nH]c2c1 | 4.329 |
| C-Cl | CN(C)c1c[nH]c2c[c]ccc12 + chlorine atom ([Cl]) | 4.219 |
| C-H | [CH2]N(C)c1c[nH]c2cc(Cl)ccc12 + hydrogen atom ([H]) | 3.992 |
| N-H | CN(C)C1=C[N]c2cc(Cl)ccc21 + hydrogen atom ([H]) | 3.478 |
| C-N | methyl radical ([CH3]) + C[N]c1c[nH]c2cc(Cl)ccc12 | 2.813 |

CN(C)c1c[nH]c2cc(F)ccc12:

| bond | radicals formed | bond dissociation enthalpy (eV) |
| --- | --- | --- |
| C-F | CN(C)c1c[nH]c2c[c]ccc12 + fluorine atom ([F]) | 5.484 |
| C-H | CN(C)c1c[nH]c2[c]c(F)ccc12 + hydrogen atom ([H]) | 5.036 |
| C-H | CN(C)c1c[nH]c2cc(F)[c]cc12 + hydrogen atom ([H]) | 5.005 |
| C-H | CN(C)c1c[nH]c2cc(F)c[c]c12 + hydrogen atom ([H]) | 4.888 |
| C-H | CN(C)c1[c][nH]c2cc(F)ccc12 + hydrogen atom ([H]) | 4.765 |
| C-N | C[N]C + Fc1ccc2[c]c[nH]c2c1 | 4.326 |
| C-H | [CH2]N(C)c1c[nH]c2cc(F)ccc12 + hydrogen atom ([H]) | 3.989 |
| N-H | CN(C)C1=C[N]c2cc(F)ccc21 + hydrogen atom ([H]) | 3.472 |
| C-N | methyl radical ([CH3]) + C[N]c1c[nH]c2cc(F)ccc12 | 2.803 |

CN(C)c1c[nH]c2cc(N)ccc12:

| bond | radicals formed | bond dissociation enthalpy (eV) |
| --- | --- | --- |
| C-H | CN(C)c1c[nH]c2[c]c(N)ccc12 + hydrogen atom ([H]) | 4.953 |
| C-H | CN(C)c1c[nH]c2cc(N)[c]cc12 + hydrogen atom ([H]) | 4.923 |
| C-H | CN(C)c1c[nH]c2cc(N)c[c]c12 + hydrogen atom ([H]) | 4.869 |
| C-H | CN(C)c1[c][nH]c2cc(N)ccc12 + hydrogen atom ([H]) | 4.717 |
| C-N | CN(C)c1c[nH]c2c[c]ccc12 + amino radical ([NH2]) | 4.473 |
| C-N | C[N]C + Nc1ccc2[c]c[nH]c2c1 | 4.313 |
| C-H | [CH2]N(C)c1c[nH]c2cc(N)ccc12 + hydrogen atom ([H]) | 3.986 |
| N-H | CN(C)c1c[nH]c2cc([NH])ccc12 + hydrogen atom ([H]) | 3.783 |
| N-H | CN(C)C1=C[N]c2cc(N)ccc21 + hydrogen atom ([H]) | 3.421 |
| C-N | methyl radical ([CH3]) + C[N]c1c[nH]c2cc(N)ccc12 | 2.773 |